## Reaction thermochemistry, computed (isolated molecules, 298.15 K, from a machine-learned potential, ±0.8 kcal/mol)

| reaction | type | ΔH (kcal/mol) | ΔG (kcal/mol) |
| --- | --- | --- | --- |
| CC(=O)OC1CCN(c2ccccc2)C(=O)C1 + C -> CC + O=COC1CCN(c2ccccc2)C(=O)C1 | exchange of groups with methane | 10.2 | 9.9 |
| CC(=O)OC1CCN(c2ccccc2)C(=O)C1 + O[N+](=O)[O-] -> CC(=O)OC1CCN(c2ccc([N+](=O)[O-])cc2)C(=O)C1 + O | nitration of the aromatic ring with nitric acid | -30.9 | -29.1 |
| CC(=O)OC1CCNC(=O)C1 + ClCl -> CC(=O)OC1(Cl)CCNC(=O)C1 + Cl | chlorination of a saturated carbon | -28.7 | -27.5 |
| CC(=O)OC1CCNC(=O)C1 + C -> CC + O=COC1CCNC(=O)C1 | exchange of groups with methane | 10.2 | 10.0 |
| CC(=O)ON1CCC(Br)CC1=O -> CC(=O)ON1CCC=CC1=O + Br | loss of hydrogen bromide | 15.6 | 4.7 |
| CC(=O)ON1CCC(Br)CC1=O + ClCl -> CC(=O)ON1CCC(Br)C(Cl)C1=O + Cl | chlorination of a saturated carbon | -25.6 | -25.0 |
| CC(=O)ON1CCC(C#N)CC1=O + ClCl -> CC(=O)ON1CCC(C#N)C(Cl)C1=O + Cl | chlorination of a saturated carbon | -24.5 | -23.8 |
| CC(=O)ON1CCC(C#N)CC1=O + C -> C#N + CC(=O)ON1CCC(C)CC1=O | exchange of groups with methane | 6.8 | 6.3 |